## Conformers (computed, gas phase, atoms numbered as in the SMILES, hydrogens last, from a machine-learned potential, ±0.1 kcal/mol)

### COc1cc([Si](C)(C)C)c(C[C@H]2CCNC2)cc1C(N)=O

| conformer | shape | relative energy (kcal/mol) |
| --- | --- | --- |
| 1 | C1-O2-C3-C4 0°; C4-C5-Si6-C7 -119°; C5-C10-C11-C12 123°; C10-C11-C12-C13 178°; C17-C18-C19-N20 -179° | 0.00 |
| 2 | C1-O2-C3-C4 0°; C4-C5-Si6-C7 -127°; C5-C10-C11-C12 -94°; C10-C11-C12-C13 175°; C17-C18-C19-N20 179° | 0.85 |
| 3 | C1-O2-C3-C4 1°; C4-C5-Si6-C7 -1°; C5-C10-C11-C12 -121°; C10-C11-C12-C13 61°; C17-C18-C19-N20 178° | 1.38 |
| 4 | C1-O2-C3-C4 0°; C4-C5-Si6-C7 7°; C5-C10-C11-C12 94°; C10-C11-C12-C13 69°; C17-C18-C19-N20 -176° | 1.45 |
| 5 | C1-O2-C3-C4 0°; C4-C5-Si6-C7 -157°; C5-C10-C11-C12 75°; C10-C11-C12-C13 60°; C17-C18-C19-N20 180° | 2.23 |

### COc1cc([Si](C)(C)C)c(P(C)C)cc1/C=N/[C@H]1CCCN1

| conformer | shape | relative energy (kcal/mol) |
| --- | --- | --- |
| 1 | C1-O2-C3-C4 1°; C4-C5-Si6-C7 118°; C5-C10-P11-C12 -129°; C14-C15-C16-N17 -2°; C16-N17-C18-C19 119° | 0.00 |
| 2 | C1-O2-C3-C4 1°; C4-C5-Si6-C7 0°; C5-C10-P11-C12 -129°; C14-C15-C16-N17 -1°; C16-N17-C18-C19 124° | 0.08 |
| 3 | C1-O2-C3-C4 0°; C4-C5-Si6-C7 0°; C5-C10-P11-C12 -129°; C14-C15-C16-N17 2°; C16-N17-C18-C19 -111° | 1.27 |
| 4 | C1-O2-C3-C4 0°; C4-C5-Si6-C7 -117°; C5-C10-P11-C12 -128°; C14-C15-C16-N17 0°; C16-N17-C18-C19 115° | 1.94 |